Computed tautomers (gas phase, 298.15 K, machine-learned potential, ±2 kJ/mol)

| tautomer A | tautomer B | ΔH (A to B) (kJ/mol) | ΔG (A to B) (kJ/mol) | B at equilibrium (%) |
| --- | --- | --- | --- | --- |
| CSc1c[nH]c2cc(C=O)ccc12 | CSC1=C2C=CC(C=O)C=C2N=C1 | 154 | 151 | <1 |
| CSc1c[nH]c2cc(C=O)ccc12 | CSC1=c2ccc(=CO)cc2N=C1 | 124 | 124 | <1 |
| CSc1c[nH]c2cc(O)ccc12 | CSc1c[nH]c2c1C=CC(=O)C2 | 49 | 47 | <1 |
| CSc1c[nH]c2cc(O)ccc12 | CSC1=CN=C2C=C(O)C=CC12 | 149 | 150 | <1 |
| CSc1c[nH]c2cc(O)ccc12 | CSC1=CNC2=CC(=O)C=CC21 | 127 | 127 | <1 |
| CSc1c[nH]c2cc(O)ccc12 | CSC1=CN=C2C=C(O)CC=C12 | 119 | 118 | <1 |
| CSc1ccc2c(C(C)=O)c[nH]c2c1 | C=C(O)c1c[nH]c2cc(SC)ccc12 | 60 | 61 | <1 |
| CSc1ccc2c(C(C)=O)c[nH]c2c1 | CSc1ccc2c(c1)N=CC2=C(C)O | 64 | 65 | <1 |
| CSc1ccc2c(C(C)=O)c[nH]c2c1 | CSc1ccc2c(c1)N=CC2C(C)=O | 62 | 62 | <1 |
| CSc1ccc2c(C(C)=O)c[nH]c2c1 | C=C(O)C1C=Nc2cc(SC)ccc21 | 110 | 112 | <1 |
| CSc1ccc2c(C=O)c[nH]c2c1 | CSc1ccc2c(c1)N=CC2C=O | 69 | 67 | <1 |
| CSc1ccc2c(C=O)c[nH]c2c1 | CSc1ccc2c(c1)N=CC2=CO | 64 | 64 | <1 |
| Cc1c[nH]c2cc(C(=O)O)ccc12 | CC1=C2C=CC(C(=O)O)C=C2N=C1 | 151 | 150 | <1 |
| Cc1c[nH]c2cc(C(=O)O)ccc12 | CC1C=Nc2cc(C(=O)O)ccc21 | 50 | 52 | <1 |
| Cc1c[nH]c2cc(C(=O)O)ccc12 | CC1=c2ccc(=C(O)O)cc2N=C1 | 180 | 178 | <1 |
| Cc1c[nH]c2cc(C(N)=O)ccc12 | CC1=c2ccc(=C(N)O)cc2N=C1 | 155 | 153 | <1 |
| Cc1c[nH]c2cc(C(N)=O)ccc12 | CC1C=Nc2cc(C(=N)O)ccc21 | 97 | 100 | <1 |
| Cc1c[nH]c2cc(C(N)=O)ccc12 | CC1=C2C=CC(C(=N)O)C=C2N=C1 | 189 | 188 | <1 |
| Cc1c[nH]c2cc(C(N)=O)ccc12 | CC1=C2C=CC(C(N)=O)C=C2N=C1 | 137 | 134 | <1 |
| Cc1c[nH]c2cc(C=O)ccc12 | CC1C=Nc2cc(C=O)ccc21 | 51 | 52 | <1 |
| Cc1c[nH]c2cc(C=O)ccc12 | CC1=C2C=CC(C=O)C=C2N=C1 | 152 | 149 | <1 |
| Cc1c[nH]c2cc(C=O)ccc12 | CC1=c2ccc(=CO)cc2N=C1 | 126 | 125 | <1 |
| Cc1c[nH]c2cc(O)ccc12 | CC1=CN=C2CC(=O)C=CC12 | 127 | 126 | <1 |
| Cc1c[nH]c2cc(O)ccc12 | CC1=CNC2=CC(=O)C=CC12 | 126 | 126 | <1 |
| Cc1c[nH]c2cc(O)ccc12 | CC1=CN=C2C=C(O)C=CC12 | 151 | 152 | <1 |
| Cc1c[nH]c2cc(O)ccc12 | Cc1c[nH]c2c1C=CC(=O)C2 | 48 | 46 | <1 |